# Calculated isomers of C12H21NS (isolated molecules, 298.15 K, ±0.01 eV)

{"isomer": "S[C@@H]1CC[C@@H](/N=C\\C2CCCCC2)C1", "relative_enthalpy_ev": 0.267}
{"isomer": "S[C@@H]1CC[C@H](/N=C\\C2CCCCC2)C1", "relative_enthalpy_ev": 0.169}
{"isomer": "S[C@@H]1CC[C@H](/N=C/C2CCCCC2)C1", "relative_enthalpy_ev": 0.010}
{"isomer": "S[C@@H]1CC[C@@H](/N=C/C2CCCCC2)C1", "relative_enthalpy_ev": 0.000}